Computed reaction thermochemistry (gas phase, 298.15 K, ±1 kcal/mol)

reaction: type, heat of reaction (kcal/mol), Gibbs energy of reaction (kcal/mol)
O=[N+]([O-])c1c[nH]c2c([N+](=O)[O-])c(C(F)(F)F)ccc12 + O (water) -> O=[N+]([O-])c1c[nH]c2cc(C(F)(F)F)ccc12 + O[N+](=O)[O-] (nitric acid): reverse of the nitration of the aromatic ring with nitric acid, 22.4, 20.3
O=[N+]([O-])c1c[nH]c2cc(C(F)(F)F)c(Cl)cc12 + Cl (hydrogen chloride) -> O=[N+]([O-])c1c[nH]c2cc(C(F)(F)F)ccc12 + ClCl (chlorine): reverse of the chlorination of the aromatic ring, 25.0, 24.3
O=[N+]([O-])c1cc2c([N+](=O)[O-])c[nH]c2cc1C(F)(F)F + O (water) -> O=[N+]([O-])c1c[nH]c2cc(C(F)(F)F)ccc12 + O[N+](=O)[O-] (nitric acid): reverse of the nitration of the aromatic ring with nitric acid, 21.0, 19.3
Nc1c[nH]c2cc(C(F)(F)F)ccc12 + 2 O (water) -> O=[N+]([O-])c1c[nH]c2cc(C(F)(F)F)ccc12 + 3 [H][H] (hydrogen): reverse of the reduction of the nitro group with hydrogen, 105.6, 103.1